Reaction enthalpies from bond strengths (computed, isolated molecules, 298.15 K, bond dissociation enthalpies in kcal/mol, ±0.5 kcal/mol)

C=CCOC(C=C)CC(=O)O + hydrogen ([H][H]) -> C=CCOCC=C + acetic acid (CC(=O)O)
Broken: C-C in C=CCOC(C=C)CC(=O)O 68.2, H-H in hydrogen ([H][H]) 104.1
Formed: C-H in C=CCOCC=C 80.3, C-H in acetic acid (CC(=O)O) 98.6
ΔH = 172.3 - 178.9 = -6.6 kcal/mol